**Bonds broken and formed (computed, isolated molecules, 298.15 K, bond dissociation enthalpies in kJ/mol, from a machine-learned potential, ±2 kJ/mol)**

CCCOC(=O)NCO + C → CCC + COC(=O)NCO: ΔH 23.1 kJ/mol
  broken: C-C in CCCOC(=O)NCO 373.9, C-H in C 438.0
  formed: C-C in CCC 372.4, C-H in COC(=O)NCO 416.4

CCCOC(=O)NCS + Cl → CCCOC(=O)NC(S)Cl + [H][H]: ΔH 72.6 kJ/mol
  broken: C-H in CCCOC(=O)NCS 386.6, Cl-H in Cl 431.1
  formed: C-Cl in CCCOC(=O)NC(S)Cl 309.7, H-H in [H][H] 435.4

CCNC(=O)OC + ClCl → CCl + COC(=O)NCCl: ΔH -87.1 kJ/mol
  broken: C-C in CCNC(=O)OC 351.7, Cl-Cl in ClCl 242.0
  formed: C-Cl in CCl 349.7, C-Cl in COC(=O)NCCl 331.1